Effects of one substituent, calculated (isolated molecules, 298.15 K, ±2 kJ/mol):

Bond dissociation enthalpy

substituent,molecule,product,bond dissociation enthalpy (kJ/mol)
chloro,CC(C)(C)c1ccc(Cl)cc1,CC(C)(C)c1c[c]c(Cl)cc1 + [H],477.4
aminomethyl,CC(C)(C)c1ccc(CN)cc1,CC(C)(C)c1c[c]c(CN)cc1 + [H],469.1
silyl,CC(C)(C)c1ccc([SiH3])cc1,CC(C)(C)c1c[c]c([SiH3])cc1 + [H],464.0
ethynyl,C#Cc1ccc(C(C)(C)C)cc1,C#Cc1[c]cc(C(C)(C)C)cc1 + [H],475.3
trimethylsilyl,CC(C)(C)c1ccc([Si](C)(C)C)cc1,CC(C)(C)c1c[c]c([Si](C)(C)C)cc1 + [H],461.6
cyclopropyl,CC(C)(C)c1ccc(C2CC2)cc1,CC(C)(C)c1c[c]c(C2CC2)cc1 + [H],470.4
methylsulfonyl,CC(C)(C)c1ccc(S(C)(=O)=O)cc1,CC(C)(C)c1c[c]c(S(C)(=O)=O)cc1 + [H],477.3
carboxy,CC(C)(C)c1ccc(C(=O)O)cc1,CC(C)(C)c1c[c]c(C(=O)O)cc1 + [H],475.0
acetamido,CC(=O)Nc1ccc(C(C)(C)C)cc1,CC(=O)Nc1[c]cc(C(C)(C)C)cc1 + [H],471.1
amino,CC(C)(C)c1ccc(N)cc1,CC(C)(C)c1c[c]c(N)cc1 + [H],472.2
hydroxy,CC(C)(C)c1ccc(O)cc1,CC(C)(C)c1c[c]c(O)cc1 + [H],478.9
methoxy,COc1ccc(C(C)(C)C)cc1,COc1[c]cc(C(C)(C)C)cc1 + [H],469.3

substituent,molecule,product,bond dissociation enthalpy (kJ/mol)
H,C#CCS(C)(=O)=O,C#C[CH]S(C)(=O)=O + [H],382.8
2-oxopropyl,CC(=O)CC#CCS(C)(=O)=O,CC(=O)CC#C[CH]S(C)(=O)=O + [H],379.5
ethyl,CCC#CCS(C)(=O)=O,CCC#C[CH]S(C)(=O)=O + [H],378.0
tert-butyl,CC(C)(C)C#CCS(C)(=O)=O,CC(C)(C)C#C[CH]S(C)(=O)=O + [H],377.9
difluoromethyl,CS(=O)(=O)CC#CC(F)F,CS(=O)(=O)[CH]C#CC(F)F + [H],386.2
propargyl,C#CCC#CCS(C)(=O)=O,C#CCC#C[CH]S(C)(=O)=O + [H],381.3
phenoxy,CS(=O)(=O)CC#COc1ccccc1,CS(=O)(=O)[CH]C#COc1ccccc1 + [H],371.9
chloromethyl,CS(=O)(=O)CC#CCCl,CS(=O)(=O)[CH]C#CCCl + [H],381.9

Proton affinity

substituent,molecule,product,proton affinity (kJ/mol)
2-oxopropyl,CC(=O)CCOCOCc1ccco1,CC(=O)CCOC[OH+]Cc1ccco1,909.8
carboxy,O=C(O)COCOCc1ccco1,O=C(O)COC[OH+]Cc1ccco1,880.2
methyl,CCOCOCc1ccco1,CCOC[OH+]Cc1ccco1,838.1
vinyl,C=CCOCOCc1ccco1,C=CCOC[OH+]Cc1ccco1,829.3
H,COCOCc1ccco1,COC[OH+]Cc1ccco1,828.8
allyl,C=CCCOCOCc1ccco1,C=CCCOC[OH+]Cc1ccco1,833.0